Reaction enthalpies from bond strengths (calculated, isolated molecules, 298.15 K, bond dissociation enthalpies in kcal/mol, ±0.5 kcal/mol):

O=C(O)CCOC(=O)O + Br (hydrogen bromide) → O=C(O)Br + O=C(O)CCO; broken C-O in O=C(O)CCOC(=O)O 101.8, Br-H in Br (hydrogen bromide) 87.2; formed C-Br in O=C(O)Br 68.8, O-H in O=C(O)CCO 107.7; ΔH 189.0 - 176.5 = 12.5 kcal/mol